**Bond dissociation enthalpies, calculated (gas phase, 298.15 K, some bonds left out, from a machine-learned potential, ±2 kJ/mol)**

CC(=O)OC=CON=O

{"bond": "C-H", "radicals_formed": "CC(=O)O[C]=CON=O + [H]", "bond_dissociation_enthalpy_kj_per_mol": 482.0}
{"bond": "C-O", "radicals_formed": "CC([O])=O + [CH]=CON=O", "bond_dissociation_enthalpy_kj_per_mol": 418.6}
{"bond": "C-H", "radicals_formed": "[CH2]C(=O)OC=CON=O + [H]", "bond_dissociation_enthalpy_kj_per_mol": 411.1}
{"bond": "C-C", "radicals_formed": "[CH3] + O=[C]OC=CON=O", "bond_dissociation_enthalpy_kj_per_mol": 400.7}
{"bond": "C-O", "radicals_formed": "[CH]=COC(C)=O + [O]N=O", "bond_dissociation_enthalpy_kj_per_mol": 300.0}
{"bond": "C-O", "radicals_formed": "C[C]=O + [O]C=CON=O", "bond_dissociation_enthalpy_kj_per_mol": 292.0}
{"bond": "N-O", "radicals_formed": "CC(=O)OC=C[O] + [N]=O", "bond_dissociation_enthalpy_kj_per_mol": 54.4}

NCCOc1nnco1

{"bond": "C-H", "radicals_formed": "NCCOc1nn[c]o1 + [H]", "bond_dissociation_enthalpy_kj_per_mol": 505.2}
{"bond": "C-O", "radicals_formed": "NCC[O] + [c]1nnco1", "bond_dissociation_enthalpy_kj_per_mol": 478.9}
{"bond": "N-H", "radicals_formed": "[NH]CCOc1nnco1 + [H]", "bond_dissociation_enthalpy_kj_per_mol": 422.7}
{"bond": "C-H", "radicals_formed": "NC[CH]Oc1nnco1 + [H]", "bond_dissociation_enthalpy_kj_per_mol": 416.5}
{"bond": "C-H", "radicals_formed": "N[CH]COc1nnco1 + [H]", "bond_dissociation_enthalpy_kj_per_mol": 380.0}
{"bond": "C-N", "radicals_formed": "[NH2] + [CH2]COc1nnco1", "bond_dissociation_enthalpy_kj_per_mol": 364.8}
{"bond": "C-C", "radicals_formed": "[CH2]N + [CH2]Oc1nnco1", "bond_dissociation_enthalpy_kj_per_mol": 354.2}
{"bond": "C-O", "radicals_formed": "[CH2]CN + [O]c1nnco1", "bond_dissociation_enthalpy_kj_per_mol": 276.5}

CC(=O)C(C)(C)CCc1ccccc1

{"bond": "C-H", "radicals_formed": "CC(=O)C(C)(C)CCc1cc[c]cc1 + [H]", "bond_dissociation_enthalpy_kj_per_mol": 472.4}
{"bond": "C-H", "radicals_formed": "CC(=O)C(C)(C)CCc1c[c]ccc1 + [H]", "bond_dissociation_enthalpy_kj_per_mol": 470.4}
{"bond": "C-H", "radicals_formed": "CC(=O)C(C)(C)CCc1[c]cccc1 + [H]", "bond_dissociation_enthalpy_kj_per_mol": 469.2}
{"bond": "C-C", "radicals_formed": "[CH2]CC(C)(C)C(C)=O + [c]1ccccc1", "bond_dissociation_enthalpy_kj_per_mol": 429.1}
{"bond": "C-H", "radicals_formed": "[CH2]C(C)(CCc1ccccc1)C(C)=O + [H]", "bond_dissociation_enthalpy_kj_per_mol": 423.7}
{"bond": "C-H", "radicals_formed": "CC(=O)C(C)(C)[CH]Cc1ccccc1 + [H]", "bond_dissociation_enthalpy_kj_per_mol": 408.5}
{"bond": "C-H", "radicals_formed": "[CH2]C(=O)C(C)(C)CCc1ccccc1 + [H]", "bond_dissociation_enthalpy_kj_per_mol": 402.2}
{"bond": "C-H", "radicals_formed": "CC(=O)C(C)(C)C[CH]c1ccccc1 + [H]", "bond_dissociation_enthalpy_kj_per_mol": 364.9}
{"bond": "C-C", "radicals_formed": "[CH3] + CC(C)([C]=O)CCc1ccccc1", "bond_dissociation_enthalpy_kj_per_mol": 347.2}
{"bond": "C-C", "radicals_formed": "C[C]=O + C[C](C)CCc1ccccc1", "bond_dissociation_enthalpy_kj_per_mol": 331.5}
{"bond": "C-C", "radicals_formed": "C[C](C)C(C)=O + [CH2]Cc1ccccc1", "bond_dissociation_enthalpy_kj_per_mol": 324.7}
{"bond": "C-C", "radicals_formed": "[CH2]C(C)(C)C(C)=O + [CH2]c1ccccc1", "bond_dissociation_enthalpy_kj_per_mol": 323.1}
{"bond": "C-C", "radicals_formed": "C[C](CCc1ccccc1)C(C)=O + [CH3]", "bond_dissociation_enthalpy_kj_per_mol": 320.6}

C#CN1CC(C(F)(F)F)CC1=O

{"bond": "C-F", "radicals_formed": "C#CN1CC([C](F)F)CC1=O + [F]", "bond_dissociation_enthalpy_kj_per_mol": 533.2}
{"bond": "C-H", "radicals_formed": "[C]#CN1CC(C(F)(F)F)CC1=O + [H]", "bond_dissociation_enthalpy_kj_per_mol": 520.4}
{"bond": "C-N", "radicals_formed": "[C]#C + O=C1CC(C(F)(F)F)C[N]1", "bond_dissociation_enthalpy_kj_per_mol": 515.0}
{"bond": "C-H", "radicals_formed": "C#CN1C[C](C(F)(F)F)CC1=O + [H]", "bond_dissociation_enthalpy_kj_per_mol": 415.9}
{"bond": "C-C", "radicals_formed": "C#CN1C[CH]CC1=O + F[C](F)F", "bond_dissociation_enthalpy_kj_per_mol": 406.5}
{"bond": "C-H", "radicals_formed": "C#CN1CC(C(F)(F)F)[CH]C1=O + [H]", "bond_dissociation_enthalpy_kj_per_mol": 402.2}
{"bond": "C-H", "radicals_formed": "C#CN1[CH]C(C(F)(F)F)CC1=O + [H]", "bond_dissociation_enthalpy_kj_per_mol": 395.1}

COC(=O)OC(=O)C1(CC(=O)c2nnsn2)NCNC1C(N)=O

{"bond": "N-H", "radicals_formed": "COC(=O)OC(=O)C1(CC(=O)c2nnsn2)NCNC1C([NH])=O + [H]", "bond_dissociation_enthalpy_kj_per_mol": 490.0}
{"bond": "C-N", "radicals_formed": "COC(=O)OC(=O)C1(CC(=O)c2nnsn2)NCNC1[C]=O + [NH2]", "bond_dissociation_enthalpy_kj_per_mol": 434.2}
{"bond": "C-H", "radicals_formed": "[CH2]OC(=O)OC(=O)C1(CC(=O)c2nnsn2)NCNC1C(N)=O + [H]", "bond_dissociation_enthalpy_kj_per_mol": 425.3}
{"bond": "C-O", "radicals_formed": "C[O] + NC(=O)C1NCNC1(CC(=O)c1nnsn1)C(=O)O[C]=O", "bond_dissociation_enthalpy_kj_per_mol": 418.1}
{"bond": "C-C", "radicals_formed": "COC(=O)OC(=O)C1(C[C]=O)NCNC1C(N)=O + [c]1nnsn1", "bond_dissociation_enthalpy_kj_per_mol": 415.8}
{"bond": "N-H", "radicals_formed": "COC(=O)OC(=O)C1(CC(=O)c2nnsn2)[N]CNC1C(N)=O + [H]", "bond_dissociation_enthalpy_kj_per_mol": 398.0}
{"bond": "N-H", "radicals_formed": "COC(=O)OC(=O)C1(CC(=O)c2nnsn2)NC[N]C1C(N)=O + [H]", "bond_dissociation_enthalpy_kj_per_mol": 397.0}
{"bond": "C-H", "radicals_formed": "COC(=O)OC(=O)C1(CC(=O)c2nnsn2)N[CH]NC1C(N)=O + [H]", "bond_dissociation_enthalpy_kj_per_mol": 389.8}
{"bond": "C-H", "radicals_formed": "COC(=O)OC(=O)C1([CH]C(=O)c2nnsn2)NCNC1C(N)=O + [H]", "bond_dissociation_enthalpy_kj_per_mol": 384.9}
{"bond": "C-C", "radicals_formed": "[CH2]C1(C(=O)OC(=O)OC)NCNC1C(N)=O + O=[C]c1nnsn1", "bond_dissociation_enthalpy_kj_per_mol": 377.0}
{"bond": "C-O", "radicals_formed": "[CH3] + NC(=O)C1NCNC1(CC(=O)c1nnsn1)C(=O)OC([O])=O", "bond_dissociation_enthalpy_kj_per_mol": 374.2}
{"bond": "C-O", "radicals_formed": "COC([O])=O + NC(=O)C1NCNC1([C]=O)CC(=O)c1nnsn1", "bond_dissociation_enthalpy_kj_per_mol": 373.5}
{"bond": "C-H", "radicals_formed": "COC(=O)OC(=O)C1(CC(=O)c2nnsn2)NCN[C]1C(N)=O + [H]", "bond_dissociation_enthalpy_kj_per_mol": 351.9}
{"bond": "C-C", "radicals_formed": "COC(=O)OC(=O)C1(CC(=O)c2nnsn2)[CH]NCN1 + N[C]=O", "bond_dissociation_enthalpy_kj_per_mol": 344.7}
{"bond": "C-C", "radicals_formed": "COC(=O)O[C]=O + NC(=O)C1NCN[C]1CC(=O)c1nnsn1", "bond_dissociation_enthalpy_kj_per_mol": 331.3}
{"bond": "C-C", "radicals_formed": "COC(=O)OC(=O)[C]1NCNC1C(N)=O + [CH2]C(=O)c1nnsn1", "bond_dissociation_enthalpy_kj_per_mol": 264.8}

CC(=O)OC(C)Cc1ccc(N)cc1

{"bond": "C-H", "radicals_formed": "CC(=O)OC(C)Cc1c[c]c(N)cc1 + [H]", "bond_dissociation_enthalpy_kj_per_mol": 473.2}
{"bond": "C-H", "radicals_formed": "CC(=O)OC(C)Cc1[c]cc(N)cc1 + [H]", "bond_dissociation_enthalpy_kj_per_mol": 470.3}
{"bond": "C-C", "radicals_formed": "[CH2]C(C)OC(C)=O + Nc1cc[c]cc1", "bond_dissociation_enthalpy_kj_per_mol": 440.6}
{"bond": "C-N", "radicals_formed": "CC(=O)OC(C)Cc1cc[c]cc1 + [NH2]", "bond_dissociation_enthalpy_kj_per_mol": 435.3}
{"bond": "C-H", "radicals_formed": "[CH2]C(Cc1ccc(N)cc1)OC(C)=O + [H]", "bond_dissociation_enthalpy_kj_per_mol": 430.7}
{"bond": "C-O", "radicals_formed": "C[C]=O + CC([O])Cc1ccc(N)cc1", "bond_dissociation_enthalpy_kj_per_mol": 423.2}
{"bond": "C-H", "radicals_formed": "C[C](Cc1ccc(N)cc1)OC(C)=O + [H]", "bond_dissociation_enthalpy_kj_per_mol": 415.3}
{"bond": "C-H", "radicals_formed": "[CH2]C(=O)OC(C)Cc1ccc(N)cc1 + [H]", "bond_dissociation_enthalpy_kj_per_mol": 411.9}
{"bond": "C-C", "radicals_formed": "[CH3] + CC(Cc1ccc(N)cc1)O[C]=O", "bond_dissociation_enthalpy_kj_per_mol": 391.7}
{"bond": "C-O", "radicals_formed": "CC([O])=O + C[CH]Cc1ccc(N)cc1", "bond_dissociation_enthalpy_kj_per_mol": 382.8}
{"bond": "C-C", "radicals_formed": "CC(=O)O[CH]Cc1ccc(N)cc1 + [CH3]", "bond_dissociation_enthalpy_kj_per_mol": 380.2}
{"bond": "N-H", "radicals_formed": "CC(=O)OC(C)Cc1ccc([NH])cc1 + [H]", "bond_dissociation_enthalpy_kj_per_mol": 377.5}
{"bond": "C-H", "radicals_formed": "CC(=O)OC(C)[CH]c1ccc(N)cc1 + [H]", "bond_dissociation_enthalpy_kj_per_mol": 377.5}
{"bond": "C-C", "radicals_formed": "C[CH]OC(C)=O + [CH2]c1ccc(N)cc1", "bond_dissociation_enthalpy_kj_per_mol": 321.5}

N#CCC(=N)N

{"bond": "C-C", "radicals_formed": "[C]#N + [CH2]C(=N)N", "bond_dissociation_enthalpy_kj_per_mol": 470.0}
{"bond": "N-H", "radicals_formed": "N#CCC([NH])=N + [H]", "bond_dissociation_enthalpy_kj_per_mol": 421.4}
{"bond": "C-N", "radicals_formed": "N#CC[C]=N + [NH2]", "bond_dissociation_enthalpy_kj_per_mol": 413.9}
{"bond": "N-H", "radicals_formed": "[N]=C(N)CC#N + [H]", "bond_dissociation_enthalpy_kj_per_mol": 405.5}
{"bond": "C-H", "radicals_formed": "N#C[CH]C(=N)N + [H]", "bond_dissociation_enthalpy_kj_per_mol": 367.5}
{"bond": "C-C", "radicals_formed": "[CH2]C#N + N=[C]N", "bond_dissociation_enthalpy_kj_per_mol": 341.0}

COc1c[nH]c(Oc2ccccc2)c1

{"bond": "C-H", "radicals_formed": "COc1[c]c(Oc2ccccc2)[nH]c1 + [H]", "bond_dissociation_enthalpy_kj_per_mol": 509.8}
{"bond": "C-H", "radicals_formed": "COc1c[nH]c(Oc2[c]cccc2)c1 + [H]", "bond_dissociation_enthalpy_kj_per_mol": 476.4}
{"bond": "C-H", "radicals_formed": "COc1c[nH]c(Oc2cc[c]cc2)c1 + [H]", "bond_dissociation_enthalpy_kj_per_mol": 475.3}
{"bond": "C-H", "radicals_formed": "COc1[c][nH]c(Oc2ccccc2)c1 + [H]", "bond_dissociation_enthalpy_kj_per_mol": 474.7}
{"bond": "C-H", "radicals_formed": "COc1c[nH]c(Oc2c[c]ccc2)c1 + [H]", "bond_dissociation_enthalpy_kj_per_mol": 470.7}
{"bond": "C-O", "radicals_formed": "C[O] + [c]1c[nH]c(Oc2ccccc2)c1", "bond_dissociation_enthalpy_kj_per_mol": 436.4}
{"bond": "C-H", "radicals_formed": "[CH2]Oc1c[nH]c(Oc2ccccc2)c1 + [H]", "bond_dissociation_enthalpy_kj_per_mol": 409.8}
{"bond": "C-O", "radicals_formed": "COc1c[c][nH]c1 + [O]c1ccccc1", "bond_dissociation_enthalpy_kj_per_mol": 360.5}
{"bond": "N-H", "radicals_formed": "COC1=C[N]C(Oc2ccccc2)=C1 + [H]", "bond_dissociation_enthalpy_kj_per_mol": 330.7}
{"bond": "C-O", "radicals_formed": "COc1c[nH]c([O])c1 + [c]1ccccc1", "bond_dissociation_enthalpy_kj_per_mol": 248.3}
{"bond": "C-O", "radicals_formed": "[CH3] + [O]c1c[nH]c(Oc2ccccc2)c1", "bond_dissociation_enthalpy_kj_per_mol": 232.4}